Computed enthalpies of homolysis (isolated molecules, 298.15 K, ±0.02 eV):

CS(=O)(=O)CCCC(N)=O:

bond: radicals formed; enthalpy of homolysis (eV)
C-S: [CH3] (methyl radical) + NC(=O)CCC[S](=O)=O; 3.133
C-S: C[S](=O)=O + [CH2]CCC(N)=O; 3.267
C-C: [CH2]S(C)(=O)=O + [CH2]CC(N)=O; 4.155
C-C: [CH2]CS(C)(=O)=O + [CH2]C(N)=O; 3.837
C-C: [CH2]CCS(C)(=O)=O + N[C]=O; 3.929
C-N: CS(=O)(=O)CCC[C]=O + [NH2] (amino radical); 4.390
C-H: [CH2]S(=O)(=O)CCCC(N)=O + [H] (hydrogen atom); 4.549
C-H: CS(=O)(=O)[CH]CCC(N)=O + [H] (hydrogen atom); 4.357
C-H: CS(=O)(=O)C[CH]CC(N)=O + [H] (hydrogen atom); 4.220
C-H: CS(=O)(=O)CC[CH]C(N)=O + [H] (hydrogen atom); 4.133
N-H: CS(=O)(=O)CCCC([NH])=O + [H] (hydrogen atom); 4.882

Cc1cc(CO)no1:

C-C: [CH3] (methyl radical) + OCc1c[c]on1; 4.880
C-C: Cc1c[c]no1 + [CH2]O; 4.529
C-O: [CH2]c1cc(C)on1 + [OH] (hydroxyl radical); 3.642
C-H: [CH2]c1cc(CO)no1 + [H] (hydrogen atom); 3.914
C-H: Cc1[c]c(CO)no1 + [H] (hydrogen atom); 5.263
C-H: Cc1cc([CH]O)no1 + [H] (hydrogen atom); 3.601
O-H: Cc1cc(C[O])no1 + [H] (hydrogen atom); 4.598